**Conformers, calculated (isolated molecules, atoms numbered as in the SMILES, hydrogens last, ±0.1 kcal/mol)**

C[Si](C)(C)[C@@H]1COC(=O)[C@H]1c1ccc(C#N)cc1

conformer: shape | relative energy (kcal/mol)
- 1: C1-Si2-C5-C6 75°; C8-C10-C11-C12 -129° | 0.00
- 2: C1-Si2-C5-C6 179°; C8-C10-C11-C12 23° | 1.71

C[Si](C)(C)[C@@H]1COC(=O)[C@H]1c1ccc(Cl)cc1

- 1: C1-Si2-C5-C6 73°; C8-C10-C11-C12 53° | 0.00
- 2: C1-Si2-C5-C6 -62°; C8-C10-C11-C12 24° | 1.70

Cc1ccc([C@@H]2C(=O)OC[C@@H]2C(C)C)cc1

- 1: C4-C5-C6-C7 45°; C10-C11-C12-C13 176° | 0.00
- 2: C4-C5-C6-C7 14°; C10-C11-C12-C13 74° | 0.67
- 3: C4-C5-C6-C7 -153°; C10-C11-C12-C13 -39° | 2.25
- 4: C4-C5-C6-C7 31°; C10-C11-C12-C13 39° | 2.29
- 5: C4-C5-C6-C7 40°; C10-C11-C12-C13 -57° | 2.87